# Computed conformers (isolated molecules, atoms numbered as in the SMILES, hydrogens last, from a machine-learned potential, ±0.004 eV)

## C[S@@](=O)/C=C/[C@@H](O)c1ccc(C#N)cc1

conformer  shape                                                                      energy above the lowest (eV)
1          C1-S2-C4-C5 -119°; C4-C5-C6-O7 -3°; C5-C6-O7-H22 177°; C5-C6-C8-C9 106°    0.000
2          C1-S2-C4-C5 -116°; C4-C5-C6-O7 124°; C5-C6-O7-H22 -50°; C5-C6-C8-C9 -101°  0.040
3          C1-S2-C4-C5 -118°; C4-C5-C6-O7 -122°; C5-C6-O7-H22 -47°; C5-C6-C8-C9 85°   0.056

## C[S@@](=O)/C=C\[C@@H](O)c1ccc(C#N)cc1

conformer  shape                                                                                                    energy above the lowest (eV)
1          C1-S2-C4-C5 -103°; C4-C5-C6-O7 47°; C5-C6-O7-H22 -78°; C5-C6-C8-C9 64°; hydrogen bond O7-H···O3 1.76 Å   0.000
2          C1-S2-C4-C5 -153°; C4-C5-C6-O7 -18°; C5-C6-O7-H22 66°; C5-C6-C8-C9 114°; hydrogen bond O7-H···O3 1.84 Å  0.047

## C[S@@](=O)/C=C\[C@H](O)c1ccc(C#N)cc1

conformer  shape                                                                                                    energy above the lowest (eV)
1          C1-S2-C4-C5 -85°; C4-C5-C6-O7 21°; C5-C6-O7-H22 -60°; C5-C6-C8-C9 72°; hydrogen bond O7-H···O3 1.74 Å    0.000
2          C1-S2-C4-C5 -147°; C4-C5-C6-O7 -23°; C5-C6-O7-H22 68°; C5-C6-C8-C9 108°; hydrogen bond O7-H···O3 1.77 Å  0.063
3          C1-S2-C4-C5 -153°; C4-C5-C6-O7 74°; C5-C6-O7-H22 -61°; C5-C6-C8-C9 136°; hydrogen bond O7-H···O3 1.83 Å  0.072

## CCC[C@@H](C=O)OC(F)(F)F

conformer  shape                                                                                      energy above the lowest (eV)
1          C1-C2-C3-C4 180°; C2-C3-C4-C5 175°; C3-C4-C5-O6 -71°; C3-C4-O7-C8 150°; C4-O7-C8-F9 174°   0.000
2          C1-C2-C3-C4 -61°; C2-C3-C4-C5 -180°; C3-C4-C5-O6 -76°; C3-C4-O7-C8 153°; C4-O7-C8-F9 -64°  0.007
3          C1-C2-C3-C4 -178°; C2-C3-C4-C5 71°; C3-C4-C5-O6 -88°; C3-C4-O7-C8 158°; C4-O7-C8-F9 56°    0.033
4          C1-C2-C3-C4 180°; C2-C3-C4-C5 78°; C3-C4-C5-O6 -16°; C3-C4-O7-C8 107°; C4-O7-C8-F9 63°     0.071